**Geometry and vibrations (computed, gas phase, Å, at the energy minimum)**

**C=C[C@H](O/C=C/c1ccc(N)cc1)C(=C)C, C14H17NO**

33
C14H17NO
N 1.312 3.698 4.559
H 1.448 -3.065 -2.739
C -0.444 -1.052 -2.620
C -2.769 -0.264 -2.351
O 0.525 -1.185 -1.585
C 0.497 -0.171 -0.676
H 1.114 4.112 1.944
H 1.002 3.403 5.470
C 1.233 1.361 3.903
C 0.993 -0.330 0.554
H 1.204 -0.653 3.194
H -0.343 -0.060 -3.078
C 0.784 -3.016 -3.589
C 1.193 2.714 3.572
H 1.311 1.067 4.942
H -1.847 -3.299 -1.736
C -1.846 -1.184 -2.067
H 0.918 -3.734 -4.385
C -2.108 -2.381 -1.209
H -1.492 -2.341 -0.310
C 1.080 0.730 1.560
H -0.834 -2.052 -4.519
H 0.069 0.763 -1.025
H -2.533 0.600 -2.958
C 1.179 0.391 2.912
C 1.115 3.066 2.222
H 1.037 2.399 0.202
H -3.154 -2.425 -0.915
C -0.170 -2.093 -3.664
H 0.900 4.581 4.307
H 1.343 -1.317 0.835
C 1.065 2.092 1.238
H -3.783 -0.355 -1.986

Frequencies (harmonic, cm-1): 17, 30, 44, 62, 77, 92, 136, 157, 170, 206, 207, 264, 271, 291, 336, 367, 382, 415, 418, 472, 480, 518, 541, 577, 617, 639, 653, 684, 734, 737, 810, 824, 828, 850, 854, 873, 923, 936, 951, 953, 967, 968, 1002, 1015, 1031, 1033, 1044, 1077, 1091, 1145, 1152, 1177, 1199, 1241, 1300, 1304, 1310, 1319, 1322, 1331, 1346, 1357, 1376, 1413, 1449, 1455, 1468, 1484, 1501, 1559, 1626, 1656, 1674, 1693, 1705, 1713, 2991, 3038, 3104, 3133, 3139, 3151, 3157, 3165, 3167, 3169, 3170, 3183, 3190, 3228, 3256, 3564, 3665
Zero-point energy: 173.5 kcal/mol
Entropy at 298.15 K (vibrations below 60 cm^-1 counted as 60): 545.8 J/(mol K)
Rotational constants (GHz): 1.295, 0.196, 0.189

**c1ccc(-c2cc3ccccc3o2)cc1, C14H10O**

25
C14H10O
C -2.160 1.655 -0.373
H 0.311 -2.188 3.494
H -3.765 2.996 -0.819
H 0.479 1.023 -2.402
C 2.942 -2.751 1.394
O 0.933 -0.356 -0.491
H -2.564 1.380 0.592
H -0.729 2.645 -3.817
C 2.117 -2.840 2.525
H 3.852 -3.332 1.355
H 2.407 -3.491 3.337
C -0.957 1.090 -0.810
C 1.435 -1.213 0.440
C -2.325 2.929 -2.411
C -0.242 0.136 0.026
H -2.853 3.642 -3.028
H 3.238 -1.849 -0.554
C 0.940 -2.111 2.619
H -1.349 -0.168 1.873
C 2.613 -1.929 0.323
C -0.497 -0.387 1.255
C -1.132 2.370 -2.853
C -2.837 2.566 -1.168
C -0.449 1.456 -2.060
C 0.591 -1.278 1.552

Frequencies (harmonic, cm-1): 26, 62, 110, 178, 248, 291, 315, 326, 405, 431, 498, 522, 566, 579, 618, 629, 667, 688, 700, 751, 762, 776, 813, 817, 856, 865, 900, 933, 937, 948, 988, 990, 1006, 1016, 1028, 1044, 1064, 1101, 1129, 1164, 1174, 1197, 1202, 1235, 1291, 1304, 1327, 1346, 1365, 1384, 1478, 1493, 1509, 1529, 1611, 1635, 1639, 1658, 1661, 3182, 3185, 3189, 3196, 3198, 3206, 3208, 3216, 3217, 3260
Zero-point energy: 124.1 kcal/mol
Entropy at 298.15 K (vibrations below 60 cm^-1 counted as 60): 429.9 J/(mol K)
Rotational constants (GHz): 2.327, 0.308, 0.272